Relaxed molecules, calculated positions (Å). Atoms in no particular order

atom x y z
H1 1.40 -3.01 -2.15
C2 4.02 -4.09 -0.27
H3 5.00 -2.92 1.24
H4 -6.42 1.74 1.04
H5 -5.24 1.25 -0.19
C6 -0.22 1.30 -0.12
H7 3.09 0.57 -0.77
C8 1.20 1.45 -0.33
O9 -5.42 4.01 1.19
C10 2.02 0.44 -0.63
H11 -4.89 0.96 1.51
C12 -2.46 2.17 0.39
C13 2.19 -3.01 -1.41
C14 2.40 -1.87 -0.65
C15 4.22 -2.95 0.49
H16 -0.64 3.34 0.25
H17 -2.85 1.16 0.30
C18 3.41 -1.83 0.31
C19 -3.30 3.18 0.68
H20 1.64 2.43 -0.24
H21 4.65 -4.96 -0.13
O22 1.54 -0.82 -0.86
C23 -5.37 1.66 0.81
C24 -1.04 2.33 0.17
H25 2.84 -5.01 -1.81
H26 3.54 -0.95 0.93
C27 3.00 -4.12 -1.22
H28 -2.93 4.20 0.77
C29 -4.74 3.03 0.92
H30 -0.63 0.30 -0.20

Bonds of each atom but hydrogen, with their lengths:
C2: C15 1.38, H21 1.08, C27 1.39
C6: C8 1.44, C24 1.35, H30 1.08
C8: C6 1.44, C10 1.34, H20 1.08
O9: C29 1.22
C10: H7 1.09, C8 1.34, O22 1.37
C12: H17 1.09, C19 1.35, C24 1.45
C13: H1 1.08, C14 1.39, C27 1.39
C14: C13 1.39, C18 1.39, O22 1.37
C15: C2 1.38, H3 1.08, C18 1.39
C18: C14 1.39, C15 1.39, H26 1.08
C19: C12 1.35, H28 1.09, C29 1.47
O22: C10 1.37, C14 1.37
C23: H4 1.08, H5 1.09, H11 1.10, C29 1.51
C24: C6 1.35, C12 1.45, H16 1.09
C27: C2 1.39, C13 1.39, H25 1.08
C29: O9 1.22, C19 1.47, C23 1.51

Double bonds: C6=C24, C8=C10, O9=C29, C12=C19
Aromatic bonds: C2:C15, C2:C27, C13:C14, C13:C27, C14:C18, C15:C18

SMILES: CC(=O)/C=C/C=C/C=C\Oc1ccccc1

Atoms in the order of the SMILES: C23, C29, O9, C19, C12, C24, C6, C8, C10, O22, C14, C18, C15, C2, C27, C13

---

atom x y z
C1 0.06 1.37 0.79
C2 -0.93 -0.90 0.57
H3 1.65 -1.06 -2.49
O4 -1.65 -2.26 -1.92
H5 -1.33 0.53 2.14
H6 0.10 -0.16 -2.60
C7 -0.50 0.18 1.53
H8 0.27 -0.18 2.22
F9 1.56 2.09 2.46
H10 -1.67 -0.55 -0.16
C11 0.60 -1.12 -2.76
F12 1.03 3.53 0.95
C13 0.25 -1.46 -0.18
O14 0.13 1.46 -0.41
S15 -0.19 -2.37 -1.73
O16 1.39 -1.39 0.16
C17 0.57 2.52 1.67
H18 0.49 -1.45 -3.79
F19 -0.41 2.97 2.45
H20 -1.41 -1.73 1.10

Bonds of each atom but hydrogen, with their lengths:
C1: C7 1.51, O14 1.21, C17 1.54
C2: C7 1.51, H10 1.10, C13 1.51, H20 1.10
O4: S15 1.48
C7: C1 1.51, C2 1.51, H5 1.09, H8 1.09
F9: C17 1.34
C11: H3 1.09, H6 1.09, S15 1.80, H18 1.09
F12: C17 1.32
C13: C2 1.51, S15 1.85, O16 1.19
O14: C1 1.21
S15: O4 1.48, C11 1.80, C13 1.85
O16: C13 1.19
C17: C1 1.54, F9 1.34, F12 1.32, F19 1.33
F19: C17 1.33

Double bonds: C1=O14, O4=S15, C13=O16

SMILES: C[S@](=O)C(=O)CCC(=O)C(F)(F)F

Atoms in the order of the SMILES: C11, S15, O4, C13, O16, C2, C7, C1, O14, C17, F19, F9, F12

---

atom x y z
H1 -0.44 -0.94 -0.17
H2 3.41 -1.58 0.11
H3 -0.49 1.92 -0.62
O4 -1.73 -2.07 1.56
O5 1.02 1.46 -2.90
H6 3.21 -0.26 1.28
H7 -3.21 -1.24 0.49
H8 1.99 1.61 -0.59
C9 -1.71 0.25 0.85
H10 -3.14 -0.67 2.16
H11 1.21 1.17 0.96
C12 -0.04 0.94 -0.80
O13 1.79 -0.42 -0.23
C14 0.16 0.86 -2.32
C15 -2.54 -0.94 1.29
H16 3.79 0.09 -0.37
C17 3.12 -0.54 0.22
H18 -1.25 -1.92 2.37
N19 -0.97 -0.09 -0.35
O20 -0.75 0.10 -2.94
H21 -1.30 -0.27 -2.21
H22 -1.05 0.56 1.67
C23 1.31 0.90 -0.10
H24 -2.37 1.09 0.63

Bonds of each atom but hydrogen, with their lengths:
O4: C15 1.42, H18 0.95
O5: C14 1.20
C9: C15 1.52, N19 1.45, H22 1.10, H24 1.09
C12: H3 1.09, C14 1.54, N19 1.46, C23 1.52
O13: C17 1.41, C23 1.41
C14: O5 1.20, C12 1.54, O20 1.34
C15: O4 1.42, H7 1.09, C9 1.52, H10 1.09
C17: H2 1.09, H6 1.10, O13 1.41, H16 1.09
N19: H1 1.02, C9 1.45, C12 1.46
O20: C14 1.34, H21 0.99
C23: H8 1.10, H11 1.10, C12 1.52, O13 1.41

Double bond: O5=C14

SMILES: COC[C@H](NCCO)C(=O)O

Atoms in the order of the SMILES: C17, O13, C23, C12, N19, C9, C15, O4, C14, O5, O20

---

atom x y z
C1 0.76 1.84 2.15
H2 -0.70 1.33 -1.81
H3 -1.70 -2.99 -0.73
H4 1.61 2.64 -0.31
H5 -1.40 -1.74 -1.96
H6 -0.09 3.06 -0.21
H7 0.73 1.14 3.00
H8 -1.72 1.22 1.27
H9 0.80 -0.28 -1.37
C10 -0.92 0.62 0.86
C11 0.36 1.58 -1.70
C12 -0.94 -2.35 -1.18
C13 0.40 -2.28 0.81
O14 1.16 0.44 -1.92
H15 1.18 0.43 0.66
H16 -0.18 -2.98 -1.65
H17 -2.27 -0.93 0.41
H18 -0.28 -2.95 1.34
H19 1.17 -2.88 0.32
C20 0.60 2.23 -0.34
H21 0.88 -1.63 1.53
C22 -1.24 -0.59 0.38
C23 0.45 1.23 0.80
H24 0.62 2.29 -2.49
O25 1.02 3.01 2.33
N26 -0.30 -1.48 -0.20

Bonds of each atom but hydrogen, with their lengths:
C1: H7 1.10, C23 1.51, O25 1.21
C10: H8 1.08, C22 1.34, C23 1.50
C11: H2 1.09, O14 1.41, C20 1.53, H24 1.09
C12: H3 1.09, H5 1.09, H16 1.09, N26 1.46
C13: H18 1.09, H19 1.09, H21 1.08, N26 1.47
O14: H9 0.97, C11 1.41
C20: H4 1.09, H6 1.09, C11 1.53, C23 1.52
C22: C10 1.34, H17 1.09, N26 1.42
C23: C1 1.51, C10 1.50, H15 1.09, C20 1.52
O25: C1 1.21
N26: C12 1.46, C13 1.47, C22 1.42

Double bonds: C1=O25, C10=C22

SMILES: CN(C)/C=C\[C@H](C=O)CCO

Atoms in the order of the SMILES: C12, N26, C13, C22, C10, C23, C1, O25, C20, C11, O14